Tautomeric equilibria, calculated (gas phase, 298.15 K, ±0.02 eV):

| tautomer A | tautomer B | ΔH (A to B) (eV) | ΔG (A to B) (eV) | B at equilibrium (%) |
| --- | --- | --- | --- | --- |
| O=C1C(CCl)CCC1c1ccco1 | OC1=C(CCl)CCC1c1ccco1 | 0.360 | 0.351 | <1 |
| O=C1C(CCl)CCC1c1ccco1 | OC1=C(c2ccco2)CCC1CCl | 0.098 | 0.107 | 2 |